Computed enthalpies of isomers (gas phase, 298.15 K)

C12H17F3N2O4S (±4 kJ/mol):

{"isomer": "CCNc1c(F)cc(OC[C@@H](CO)C(F)F)cc1S(N)(=O)=O", "delta_h_relative_to_the_lowest_isomer_listed_kj_per_mol": 51.2}
{"isomer": "CCOc1c(CN)c(N)cc(OC(F)(F)F)c1S(=O)(=O)CC", "delta_h_relative_to_the_lowest_isomer_listed_kj_per_mol": 0.0}

C9H13NO (±0.9 kJ/mol):

{"isomer": "CC[C@@H]1CCC(=O)[C@@H](C#N)C1", "delta_h_relative_to_the_lowest_isomer_listed_kj_per_mol": 0.0}
{"isomer": "CC[C@@H]1CCC(=O)[C@H](C#N)C1", "delta_h_relative_to_the_lowest_isomer_listed_kj_per_mol": 3.6}